**Computed bonds broken and formed (gas phase, 298.15 K, bond dissociation enthalpies in kJ/mol, machine-learned potential, ±2 kJ/mol)**

Cc1ccncc1S(C)(=O)=O + OO (hydrogen peroxide) → CS(=O)(=O)c1cnccc1O + CO (methanol); broken C-C in Cc1ccncc1S(C)(=O)=O 437, O-O in OO (hydrogen peroxide) 210; formed C-O in CS(=O)(=O)c1cnccc1O 498, C-O in CO (methanol) 384; ΔH 647 - 882 = -235 kJ/mol

C=CC1CC(C(=O)OC)CCC1=O + F (hydrogen fluoride) → C=CF + COC(=O)C1CCC(=O)CC1; broken C-C in C=CC1CC(C(=O)OC)CCC1=O 383, F-H in F (hydrogen fluoride) 570; formed C-F in C=CF 519, C-H in COC(=O)C1CCC(=O)CC1 383; ΔH 953 - 902 = 51 kJ/mol